**Calculated bonds broken and formed (gas phase, 298.15 K, bond dissociation enthalpies in kJ/mol, machine-learned potential, ±2 kJ/mol)**

COCCOP(=O)(O)O + chlorine (ClCl) → O=P(O)(O)OCCOCCl + hydrogen chloride (Cl); broken C-H in COCCOP(=O)(O)O 414, Cl-Cl in chlorine (ClCl) 242; formed C-Cl in O=P(O)(O)OCCOCCl 355, H-Cl in hydrogen chloride (Cl) 431; ΔH 656 - 786 = -130 kJ/mol

CCCC(C)CF + chloromethane (CCl) → methane (C) + CC(CF)CCCCl; broken H-C in CCCC(C)CF 424, C-Cl in chloromethane (CCl) 350; formed H-C in methane (C) 438, C-Cl in CC(CF)CCCCl 354; ΔH 774 - 792 = -18 kJ/mol